Conformers of COC(=O)c1ccc2c(O)c[nH]c2c1, computed (isolated molecules, atoms numbered as in the SMILES, hydrogens last, ±0.4 kJ/mol):

conformer: shape, energy above the lowest (kJ/mol)
1: C1-O2-C3-O4 0°; O2-C3-C5-C6 0°; C8-C9-O10-H20 0°, 0.00
2: C1-O2-C3-O4 0°; O2-C3-C5-C6 180°; C8-C9-O10-H20 0°, 0.57
3: C1-O2-C3-O4 -1°; O2-C3-C5-C6 -1°; C8-C9-O10-H20 -180°, 0.75
4: C1-O2-C3-O4 0°; O2-C3-C5-C6 180°; C8-C9-O10-H20 -180°, 1.72